Computed bond lengths and angles of FC(F)[C@@H]1CC[C@H](Cl)C1 (gas phase, atoms numbered as in the SMILES, hydrogens last):

| bond | length (Å) |
| --- | --- |
| F1-C2 | 1.362 |
| C2-F3 | 1.362 |
| C2-C4 | 1.504 |
| C4-C5 | 1.544 |
| C5-C6 | 1.529 |
| C6-C7 | 1.520 |
| C7-Cl8 | 1.803 |
| C7-C9 | 1.523 |
| C9-C4 | 1.545 |

| angle | value (degrees) |
| --- | --- |
| F1-C2-F3 | 106.7 |
| F1-C2-C4 | 110.4 |
| F3-C2-C4 | 109.9 |
| C2-C4-C5 | 111.2 |
| C2-C4-C9 | 112.0 |
| C5-C4-C9 | 106.0 |
| C4-C5-C6 | 104.8 |
| C5-C6-C7 | 103.6 |
| C6-C7-Cl8 | 109.6 |
| C6-C7-C9 | 103.7 |
| Cl8-C7-C9 | 110.0 |
| C7-C9-C4 | 105.6 |